**Conformers (calculated, gas phase, atoms numbered as in the SMILES, hydrogens last, ±0.1 kcal/mol)**

Cc1cnc(/C=N/O)c(NC(=O)[C@@H]2CCN[C@H]3CCO[C@@]3(Cl)C2)c1:

conformer: shape | energy above the lowest (kcal/mol)
- 1: N4-C5-C6-N7 180°; C6-N7-O8-H30 174°; C5-C9-N10-C11 154°; C9-N10-C11-O12 13°; N10-C11-C13-C14 -162°; hydrogen bond O8-H···O20 2.22 Å; hydrogen bond N10-H···N7 1.80 Å | 0.00
- 2: N4-C5-C6-N7 -180°; C6-N7-O8-H30 -176°; C5-C9-N10-C11 -173°; C9-N10-C11-O12 0°; N10-C11-C13-C14 107°; hydrogen bond N10-H···N7 1.85 Å | 2.21
- 3: N4-C5-C6-N7 -178°; C6-N7-O8-H30 171°; C5-C9-N10-C11 177°; C9-N10-C11-O12 -1°; N10-C11-C13-C14 131°; hydrogen bond O8-H···O20 2.23 Å; hydrogen bond N10-H···N7 1.80 Å | 2.85
- 4: N4-C5-C6-N7 180°; C6-N7-O8-H30 -179°; C5-C9-N10-C11 -174°; C9-N10-C11-O12 -5°; N10-C11-C13-C14 -4°; hydrogen bond N10-H···N7 1.90 Å | 4.30
- 5: N4-C5-C6-N7 -180°; C6-N7-O8-H30 -179°; C5-C9-N10-C11 -178°; C9-N10-C11-O12 -2°; N10-C11-C13-C14 -6°; hydrogen bond N10-H···N7 1.90 Å | 4.32

FCSCCCl:

- 1: F1-C2-S3-C4 -75°; C2-S3-C4-C5 78°; S3-C4-C5-Cl6 179° | 0.00
- 2: F1-C2-S3-C4 -73°; C2-S3-C4-C5 -82°; S3-C4-C5-Cl6 180° | 0.79
- 3: F1-C2-S3-C4 -73°; C2-S3-C4-C5 -98°; S3-C4-C5-Cl6 69° | 1.40
- 4: F1-C2-S3-C4 -72°; C2-S3-C4-C5 83°; S3-C4-C5-Cl6 68° | 1.56
- 5: F1-C2-S3-C4 71°; C2-S3-C4-C5 177°; S3-C4-C5-Cl6 -180° | 1.74

C[C@@H](CP(C)C)OC(=O)CC(=O)O:

- 1: C1-C2-C3-P4 175°; C2-C3-P4-C5 177°; C1-C2-O7-C8 139°; C2-O7-C8-O9 -7°; O7-C8-C10-C11 155°; hydrogen bond O13-H···O9 1.77 Å | 0.00
- 2: C1-C2-C3-P4 -75°; C2-C3-P4-C5 -179°; C1-C2-O7-C8 159°; C2-O7-C8-O9 -6°; O7-C8-C10-C11 -79° | 1.04
- 3: C1-C2-C3-P4 57°; C2-C3-P4-C5 -179°; C1-C2-O7-C8 157°; C2-O7-C8-O9 -1°; O7-C8-C10-C11 -179°; hydrogen bond O13-H···O9 1.73 Å | 1.34
- 4: C1-C2-C3-P4 178°; C2-C3-P4-C5 166°; C1-C2-O7-C8 79°; C2-O7-C8-O9 5°; O7-C8-C10-C11 79° | 1.65
- 5: C1-C2-C3-P4 -69°; C2-C3-P4-C5 -77°; C1-C2-O7-C8 80°; C2-O7-C8-O9 6°; O7-C8-C10-C11 78° | 1.91

Cc1nc2c(N(C)c3cccnn3)nncc2c2ccccc12:

- 1: C4-C5-N6-C7 167°; C5-N6-C8-C9 152° | 0.00
- 2: C4-C5-N6-C7 147°; C5-N6-C8-C9 -16° | 0.25
- 3: C4-C5-N6-C7 -134°; C5-N6-C8-C9 21° | 0.33
- 4: C4-C5-N6-C7 56°; C5-N6-C8-C9 25° | 0.53

CN(C)CBCC#N:

- 1: C1-N2-C4-B5 67°; N2-C4-B5-C6 -178°; C4-B5-C6-C7 -1° | 0.00
- 2: C1-N2-C4-B5 -76°; N2-C4-B5-C6 -10°; C4-B5-C6-C7 -149° | 0.44
- 3: C1-N2-C4-B5 79°; N2-C4-B5-C6 16°; C4-B5-C6-C7 171° | 0.57
- 4: C1-N2-C4-B5 -73°; N2-C4-B5-C6 -15°; C4-B5-C6-C7 126° | 0.61
- 5: C1-N2-C4-B5 -62°; N2-C4-B5-C6 -180°; C4-B5-C6-C7 0° | 2.26

CC(=O)NCCCCOC(C)=O:

- 1: C1-C2-N4-C5 -174°; C2-N4-C5-C6 81°; N4-C5-C6-C7 47°; C5-C6-C7-C8 61°; C6-C7-C8-O9 -164°; hydrogen bond N4-H···O12 2.12 Å | 0.00
- 2: C1-C2-N4-C5 178°; C2-N4-C5-C6 -80°; N4-C5-C6-C7 -178°; C5-C6-C7-C8 68°; C6-C7-C8-O9 66° | 1.80
- 3: C1-C2-N4-C5 -178°; C2-N4-C5-C6 -75°; N4-C5-C6-C7 -57°; C5-C6-C7-C8 -65°; C6-C7-C8-O9 -65° | 2.52
- 4: C1-C2-N4-C5 176°; C2-N4-C5-C6 -79°; N4-C5-C6-C7 179°; C5-C6-C7-C8 -179°; C6-C7-C8-O9 -180° | 2.60
- 5: C1-C2-N4-C5 -177°; C2-N4-C5-C6 80°; N4-C5-C6-C7 -179°; C5-C6-C7-C8 179°; C6-C7-C8-O9 58° | 2.73